Geometry (calculated, gas phase, Å, at the energy minimum)

C[P@@](COCN1CCC1)[C@@H]1CCC[C@@H]2CN[C@]2(CCO)C1, C16H31N2O2P:

52
C[P@@](COCN1CCC1)[C@@H]1CCC[C@@H]2CN[C@]2(CCO)C1 C16H31N2O2P
H 4.0664 -0.0498 2.0948
H -2.6224 1.9487 -0.1800
C -0.1047 -0.9161 -1.2264
H -3.3365 0.3316 -3.4312
C 1.1629 -0.0609 -1.2856
H 3.6716 -1.2309 3.3734
H 2.0418 1.7625 4.8026
C -2.9442 -0.2636 -2.6024
H 0.2286 -0.1586 3.3717
H -4.6653 0.7815 -1.2348
C 1.1139 1.0908 -2.2887
H 0.2749 -2.8563 2.0698
H 0.2935 3.0612 -2.5534
C 1.1692 -0.6180 3.0420
H 2.2423 0.0608 5.3057
C -4.1274 -0.9283 -1.9117
C 4.0026 0.7738 4.2122
H 1.8848 -4.0010 -0.0078
H 1.3488 -1.5235 3.6557
H 2.0097 -0.6935 -1.5565
H -1.3006 1.5011 -3.5965
H 1.9408 -3.2079 -1.5781
O -5.1364 0.0000 -1.5678
C 0.0276 2.1348 -2.0373
H -0.3408 -1.2408 -2.2469
H 2.4578 -2.3246 -0.1231
O 1.0971 -0.9905 1.6878
H -2.2984 -1.0299 -3.0394
C 1.7470 -3.0477 -0.5177
H -2.0108 -0.8276 -0.1737
H -3.7927 -1.4852 -1.0288
H 2.0879 1.5845 -2.2700
H -3.2234 2.8675 -2.8713
H 4.3596 1.7302 3.8416
P 0.0028 -2.5235 -0.2906
H 0.9918 0.6911 -3.3011
H -0.8888 -1.5688 1.7534
N -2.9847 1.7049 -1.0950
C 0.0926 -1.9605 1.4607
H 1.3729 0.3272 -0.2876
H 4.6754 0.3927 4.9735
C 2.5005 0.8098 4.5460
C 3.6048 -0.1780 3.0706
H -0.0099 2.3824 -0.9709
H -4.5786 -1.6535 -2.5888
C -1.3118 -0.1443 -0.6663
C -2.4738 2.6824 -2.1041
C -1.3474 1.7217 -2.5278
N 2.2227 0.3351 3.1750
H -0.9454 0.5317 0.1120
H -2.1498 3.6344 -1.6850
C -2.0985 0.6407 -1.7021

Rotational constants (GHz): 0.416, 0.145, 0.136

C[P@@](COCN1CCC1)[C@H]1CCC[C@@H]2CN[C@@]2(CCO)C1, C16H31N2O2P:

52
C[P@@](COCN1CCC1)[C@H]1CCC[C@@H]2CN[C@@]2(CCO)C1 C16H31N2O2P
C -2.1293 -1.3619 -0.9682
C 2.4145 2.4139 1.3842
P 1.8334 0.8247 2.1047
H -0.2328 -3.7504 1.0779
H -2.6085 -0.7108 -1.6992
H 0.8677 -5.1527 -0.4369
O -2.8376 -2.5827 -0.9815
C -0.6582 -1.5348 -1.3331
H -0.8741 4.0958 0.2106
C 0.4863 -4.2001 -0.7975
C -1.9662 4.1126 0.1709
C 2.7299 -0.5231 -0.1386
C -1.9034 2.2873 1.8710
C 1.4139 -0.1163 0.5557
H 0.0248 -4.3430 -1.7741
C 1.4073 -2.9759 -0.7262
H 1.6876 -2.5052 -2.8086
C -2.6376 2.2404 -0.5184
C 2.6105 -0.9522 -1.6127
C 0.4670 -1.2679 0.9282
H -2.3392 5.0591 0.5582
H -0.2316 -0.5587 -1.5686
C -2.5006 3.6206 -1.1866
H -1.8563 2.9786 2.7195
H 1.8797 -0.2988 -2.0929
H -0.6150 -2.1323 -2.2467
H 3.4123 2.2973 0.9661
H -2.2202 -0.8667 0.0071
H 3.1355 -3.0265 -1.9758
H 3.5609 -0.7487 -2.1082
N -0.4878 -3.5197 0.1221
H -2.2741 -3.2021 -0.4881
H -0.4635 -0.8525 1.3213
H 0.8824 0.5815 -0.0977
C 2.2308 -2.4251 -1.8650
H -1.8312 3.6946 -2.0379
H 2.0525 -3.1141 0.1452
H 2.4775 3.1533 2.1827
H -2.4572 1.3906 2.1712
H -0.3897 0.5274 3.0457
H 1.7345 2.7788 0.6151
C 0.1443 1.3761 2.6006
H 3.2397 -1.2901 0.4506
H 0.9238 -1.8585 1.7312
H -1.7653 1.6086 -0.7052
H -3.4653 4.0563 -1.4303
H 3.3888 0.3471 -0.1194
O -0.5731 1.9072 1.5084
H -3.5501 1.6715 -0.6873
C 0.1716 -2.1987 -0.2308
H 0.2641 2.1287 3.3916
N -2.5734 2.9174 0.7959

Rotational constants (GHz): 0.353, 0.206, 0.159

C[P@@](COC[N+](=O)[O-])n1ccnn1, C5H9N4O3P:

22
C[P@@](COC[N+](=O)[O-])n1ccnn1 C5H9N4O3P
N -0.9401 3.3235 0.1630
C 2.1075 -1.6634 0.3209
O -0.9205 4.1209 1.0840
C -1.4486 -2.1659 -1.0947
H 3.1666 -1.8280 2.2608
H 1.0899 2.8530 0.2600
C 0.1715 2.2804 0.1886
H -1.3624 0.4488 -0.0797
N 1.1438 -1.1566 2.2502
H -2.1701 -2.0104 -1.8976
H -1.1311 -3.2063 -1.1235
H -1.5201 0.7733 -1.8174
H -0.0086 1.7091 1.1006
C 2.2971 -1.5977 1.6740
H 2.7440 -1.9440 -0.4977
H -1.9146 -1.9532 -0.1345
O -1.7591 3.2765 -0.7353
N 0.8262 -1.2615 0.1285
O 0.1951 1.5226 -0.9484
P -0.0065 -1.0878 -1.4027
C -0.8176 0.5223 -1.0219
N 0.2576 -0.9555 1.3227

Rotational constants (GHz): 1.106, 0.452, 0.361

C[P@@](COc1ccccn1)c1nc2ccccc2[nH]1, C14H14N3OP:

33
C[P@@](COc1ccccn1)c1nc2ccccc2[nH]1 C14H14N3OP
C 3.1545 -0.8024 2.2888
H 0.6140 1.0228 3.5550
H -1.4543 -1.7916 1.7867
C 1.1498 0.2682 2.9947
C -0.4070 2.9047 -0.3443
C 2.5244 0.1895 3.0474
O 0.2901 -2.3573 0.7992
H -1.3457 -3.4729 1.2623
C -1.1315 -2.4420 0.9762
H 3.0888 0.8794 3.6552
P -2.1372 -2.1003 -0.5313
C 2.3904 -1.6625 1.5329
C -1.0148 2.3162 -3.0697
N -1.5959 0.0318 -2.1834
H -0.4244 4.3374 -3.4292
H -1.5633 -2.7127 -2.7714
C -0.8755 1.6543 -0.7394
C -0.2528 3.8541 -1.3427
C 0.9980 -1.4982 1.5589
C -1.1722 1.3467 -2.0778
H -1.4501 -4.1085 -1.6848
C -1.2178 -3.0503 -1.7967
C -1.5500 -0.4347 -0.9558
C -0.5553 3.5649 -2.6848
N -1.1485 0.5012 -0.0373
H 2.8205 -2.4495 0.9330
H 0.1053 4.8404 -1.0839
H -0.8888 0.3032 0.9216
H 4.2306 -0.8994 2.2973
H -0.1760 3.1298 0.6874
N 0.3845 -0.5586 2.2566
H -0.1446 -2.8926 -1.7208
H -1.2455 2.0886 -4.1002

Rotational constants (GHz): 0.447, 0.293, 0.199

C[P@@](CS(=O)(=O)CO)N(N)c1ccno1, C6H12N3O4PS:

27
C[P@@](CS(=O)(=O)CO)N(N)c1ccno1 C6H12N3O4PS
C 0.7983 -1.7249 -0.0613
O -0.2139 -2.8563 2.0589
H 0.7119 -2.7192 -0.5001
S -0.3471 -1.6511 1.2870
O -1.4603 1.5898 -0.8315
H 1.5207 1.0030 1.3236
H -2.0469 -0.9405 -0.2228
H 2.2482 0.1078 -2.9753
H -2.6544 -1.5147 1.3553
H 2.9666 -0.4383 -1.4384
C -1.9684 -1.7230 0.5296
H 0.3380 3.3347 1.2620
H 2.2642 -1.6139 -2.5803
N 0.7600 1.0011 -0.5037
C -1.7548 3.3009 0.4424
H 1.7758 -1.6139 0.4136
O -2.1596 -2.9648 -0.0770
C -0.4065 2.9055 0.6202
P 0.5286 -0.4542 -1.3912
O -0.2073 -0.3716 1.9298
N -2.4063 2.5520 -0.4048
C -0.2993 1.8303 -0.2106
C 2.1723 -0.6115 -2.1619
N 1.8683 1.0918 0.3717
H -2.2802 4.1174 0.9098
H 2.2942 2.0029 0.2544
H -2.0421 -3.6393 0.6005

Rotational constants (GHz): 0.663, 0.414, 0.343

C[P@@](CS(=O)(=O)Nc1ccccc1)c1cnsc1, C11H13N2O2PS2:

31
C[P@@](CS(=O)(=O)Nc1ccccc1)c1cnsc1 C11H13N2O2PS2
H 2.1211 -3.3403 -1.4986
C -1.0577 2.4867 2.7431
C 1.7546 1.4833 1.4661
S 3.1092 -0.4973 1.8076
C 0.1255 -0.6095 -1.6671
H 0.1449 -4.3652 -2.5949
H 1.0342 1.0518 -0.8672
H 1.5128 2.5031 1.2003
H -0.6389 3.1531 1.9947
H -1.8277 -2.9597 -3.1071
C 0.1412 -3.3170 -2.3344
C 1.4643 -0.6636 2.1793
C -1.7531 0.7081 0.6104
O -2.1173 1.6103 -1.7691
H -1.8383 -0.3232 0.2616
C 1.2485 -2.7421 -1.7200
C 0.8094 0.5219 1.9347
C 1.2401 -1.3966 -1.3791
H 1.0409 -1.5803 2.5587
H -0.5383 2.6123 3.6923
O -0.5383 2.8598 -0.3183
H -2.1060 2.7412 2.8987
P -0.9639 0.7155 2.2871
H -2.7696 1.0873 0.7355
N 0.1791 0.7626 -1.3218
C -0.9665 -2.5269 -2.6184
C -0.9815 -1.1729 -2.3000
S -1.1007 1.6264 -0.7701
H 2.0992 -0.9512 -0.8931
N 3.0043 1.0791 1.3400
H -1.8314 -0.5567 -2.5505

Rotational constants (GHz): 0.393, 0.324, 0.218